# Conformers, computed (gas phase, atoms numbered as in the SMILES, hydrogens last, machine-learned potential, ±0.1 kcal/mol)

## Oc1c[nH]c2cc(Cl)ccc12

{"conformer": "1", "shape": "H12-O1-C2-C3 1°", "delta_e_kcal_per_mol": 0.00}
{"conformer": "2", "shape": "H12-O1-C2-C3 -180°", "delta_e_kcal_per_mol": 0.03}

17
Oc1c[nH]c2cc(Cl)ccc12 conformer 1, 0.00 kcal/mol
O 2.6574 -0.9621 -0.9430
C 1.5516 -0.1671 -0.9344
C 1.2299 0.8925 -1.7334
N -0.0124 1.3774 -1.3431
C -0.4753 0.6357 -0.2925
C -1.6605 0.7505 0.4370
C -1.8465 -0.1609 1.4565
Cl -3.2984 -0.0695 2.4018
C -0.9106 -1.1625 1.7662
C 0.2576 -1.2644 1.0366
C 0.4849 -0.3572 -0.0048
H 3.2565 -0.6635 -1.6293
H 1.7722 1.3418 -2.5464
H -0.4686 2.1746 -1.7405
H -2.4020 1.5072 0.2266
H -1.1211 -1.8430 2.5770
H 0.9852 -2.0295 1.2655

17
Oc1c[nH]c2cc(Cl)ccc12 conformer 2, 0.03 kcal/mol
O -1.0749 -1.0933 2.6602
C -0.3903 -0.2665 1.8212
C 0.3347 0.8155 2.2245
N 0.8881 1.4186 1.1039
C 0.5201 0.7250 -0.0126
C 0.8268 0.9518 -1.3546
C 0.2953 0.0659 -2.2701
Cl 0.6372 0.2979 -3.9540
C -0.5154 -1.0187 -1.8969
C -0.8114 -1.2312 -0.5646
C -0.2939 -0.3553 0.3975
H -1.4974 -1.7772 2.1385
H 0.4995 1.2033 3.2127
H 1.4728 2.2308 1.1186
H 1.4461 1.7763 -1.6758
H -0.8994 -1.6744 -2.6631
H -1.4378 -2.0685 -0.2854

## C#Cc1nc([C@H](C)[C@H](C)[C@H](F)[C@H]2CS2)c(CO)cc1C

{"conformer": "1", "shape": "N4-C5-C6-C7 69°; C5-C6-C8-C9 -58°; C6-C8-C10-F11 -168°; C8-C10-C12-C13 -162°; C5-C15-C16-O17 -84°", "delta_e_kcal_per_mol": 0.00}
{"conformer": "2", "shape": "N4-C5-C6-C7 21°; C5-C6-C8-C9 175°; C6-C8-C10-F11 -79°; C8-C10-C12-C13 -167°; C5-C15-C16-O17 -97°", "delta_e_kcal_per_mol": 1.09}
{"conformer": "3", "shape": "N4-C5-C6-C7 73°; C5-C6-C8-C9 -62°; C6-C8-C10-F11 -76°; C8-C10-C12-C13 -169°; C5-C15-C16-O17 68°", "delta_e_kcal_per_mol": 1.66}
{"conformer": "4", "shape": "N4-C5-C6-C7 65°; C5-C6-C8-C9 71°; C6-C8-C10-F11 -52°; C8-C10-C12-C13 86°; C5-C15-C16-O17 69°", "delta_e_kcal_per_mol": 1.97}
{"conformer": "5", "shape": "N4-C5-C6-C7 -124°; C5-C6-C8-C9 -48°; C6-C8-C10-F11 -170°; C8-C10-C12-C13 -168°; C5-C15-C16-O17 -87°", "delta_e_kcal_per_mol": 3.34}

## C#Cc1nc([C@H](C)[C@H](C)[C@@H](F)[C@H]2CS2)c(CO)cc1C

{"conformer": "1", "shape": "N4-C5-C6-C7 75°; C5-C6-C8-C9 -64°; C6-C8-C10-F11 57°; C8-C10-C12-C13 83°; C5-C15-C16-O17 -69°", "delta_e_kcal_per_mol": 0.00}
{"conformer": "2", "shape": "N4-C5-C6-C7 64°; C5-C6-C8-C9 -62°; C6-C8-C10-F11 57°; C8-C10-C12-C13 82°; C5-C15-C16-O17 -175°", "delta_e_kcal_per_mol": 0.25}
{"conformer": "3", "shape": "N4-C5-C6-C7 45°; C5-C6-C8-C9 53°; C6-C8-C10-F11 70°; C8-C10-C12-C13 86°; C5-C15-C16-O17 -117°", "delta_e_kcal_per_mol": 0.93}
{"conformer": "4", "shape": "N4-C5-C6-C7 46°; C5-C6-C8-C9 -157°; C6-C8-C10-F11 86°; C8-C10-C12-C13 88°; C5-C15-C16-O17 -68°", "delta_e_kcal_per_mol": 1.50}
{"conformer": "5", "shape": "N4-C5-C6-C7 69°; C5-C6-C8-C9 -65°; C6-C8-C10-F11 56°; C8-C10-C12-C13 -164°; C5-C15-C16-O17 69°", "delta_e_kcal_per_mol": 1.73}

## C#Cc1nc([C@H](C)[C@@H](C)[C@H](F)[C@H]2CS2)c(CO)cc1C

{"conformer": "1", "shape": "N4-C5-C6-C7 64°; C5-C6-C8-C9 -177°; C6-C8-C10-F11 -57°; C8-C10-C12-C13 -154°; C5-C15-C16-O17 -171°", "delta_e_kcal_per_mol": 0.00}
{"conformer": "2", "shape": "N4-C5-C6-C7 43°; C5-C6-C8-C9 74°; C6-C8-C10-F11 174°; C8-C10-C12-C13 -173°; C5-C15-C16-O17 -69°", "delta_e_kcal_per_mol": 0.51}
{"conformer": "3", "shape": "N4-C5-C6-C7 67°; C5-C6-C8-C9 180°; C6-C8-C10-F11 -61°; C8-C10-C12-C13 97°; C5-C15-C16-O17 69°", "delta_e_kcal_per_mol": 1.48}
{"conformer": "4", "shape": "N4-C5-C6-C7 35°; C5-C6-C8-C9 78°; C6-C8-C10-F11 -72°; C8-C10-C12-C13 -155°; C5-C15-C16-O17 -176°", "delta_e_kcal_per_mol": 1.93}
{"conformer": "5", "shape": "N4-C5-C6-C7 47°; C5-C6-C8-C9 -75°; C6-C8-C10-F11 -87°; C8-C10-C12-C13 -158°; C5-C15-C16-O17 180°", "delta_e_kcal_per_mol": 2.79}

## C#CCC[C@H](Br)CCO

{"conformer": "1", "shape": "C2-C3-C4-C5 -176°; C3-C4-C5-Br6 -63°; C4-C5-C7-C8 -172°; C5-C7-C8-O9 60°; C7-C8-O9-H20 -173°", "delta_e_kcal_per_mol": 0.00}
{"conformer": "2", "shape": "C2-C3-C4-C5 -179°; C3-C4-C5-Br6 67°; C4-C5-C7-C8 -168°; C5-C7-C8-O9 61°; C7-C8-O9-H20 -172°", "delta_e_kcal_per_mol": 0.64}
{"conformer": "3", "shape": "C2-C3-C4-C5 -60°; C3-C4-C5-Br6 -64°; C4-C5-C7-C8 -67°; C5-C7-C8-O9 -58°; C7-C8-O9-H20 179°", "delta_e_kcal_per_mol": 0.98}
{"conformer": "4", "shape": "C2-C3-C4-C5 -60°; C3-C4-C5-Br6 -65°; C4-C5-C7-C8 -176°; C5-C7-C8-O9 176°; C7-C8-O9-H20 -66°", "delta_e_kcal_per_mol": 1.02}
{"conformer": "5", "shape": "C2-C3-C4-C5 80°; C3-C4-C5-Br6 66°; C4-C5-C7-C8 -170°; C5-C7-C8-O9 60°; C7-C8-O9-H20 -170°", "delta_e_kcal_per_mol": 1.10}

## CS[C@H](O)/C=C/C(=O)Cl

{"conformer": "1", "shape": "C1-S2-C3-O4 65°; S2-C3-O4-H14 48°; S2-C3-C5-C6 116°; C5-C6-C7-O8 -180°", "delta_e_kcal_per_mol": 0.00}
{"conformer": "2", "shape": "C1-S2-C3-O4 65°; S2-C3-O4-H14 49°; S2-C3-C5-C6 117°; C5-C6-C7-O8 1°", "delta_e_kcal_per_mol": 0.33}
{"conformer": "3", "shape": "C1-S2-C3-O4 -66°; S2-C3-O4-H14 -46°; S2-C3-C5-C6 124°; C5-C6-C7-O8 180°", "delta_e_kcal_per_mol": 1.24}
{"conformer": "4", "shape": "C1-S2-C3-O4 -66°; S2-C3-O4-H14 -47°; S2-C3-C5-C6 124°; C5-C6-C7-O8 -1°", "delta_e_kcal_per_mol": 1.55}
{"conformer": "5", "shape": "C1-S2-C3-O4 63°; S2-C3-O4-H14 49°; S2-C3-C5-C6 -102°; C5-C6-C7-O8 178°", "delta_e_kcal_per_mol": 2.17}

16
CS[C@H](O)/C=C/C(=O)Cl conformer 1, 0.00 kcal/mol
C 0.1538 -1.6975 1.4152
S 0.3459 -2.2469 -0.2911
C 0.7111 -0.6562 -1.0988
O 1.9253 -0.0919 -0.6775
C -0.3990 0.3060 -0.8600
C -0.2542 1.4420 -0.1738
C -1.3402 2.3877 0.1126
O -1.2166 3.4037 0.7176
Cl -2.9532 1.9253 -0.5117
H 0.0993 -2.5996 2.0192
H -0.7585 -1.1215 1.5427
H 1.0154 -1.1107 1.7225
H 0.7348 -0.9192 -2.1610
H 2.5936 -0.7805 -0.7231
H -1.3641 0.0160 -1.2509
H 0.7065 1.7433 0.2181

16
CS[C@H](O)/C=C/C(=O)Cl conformer 2, 0.33 kcal/mol
C 0.4604 -1.6248 -1.4562
S 1.8160 -0.4386 -1.3838
C 1.4072 0.4169 0.1704
O 1.4898 -0.4192 1.2952
C 0.0458 1.0097 0.0924
C -0.9702 0.6430 0.8781
C -2.2875 1.2728 0.6872
O -2.5897 2.0909 -0.1204
Cl -3.4950 0.6644 1.8521
H -0.4797 -1.1345 -1.6923
H 0.7123 -2.3247 -2.2486
H 0.3799 -2.1614 -0.5149
H 2.1476 1.2223 0.2098
H 2.3307 -0.8809 1.2494
H -0.1077 1.7588 -0.6741
H -0.8597 -0.0949 1.6556

16
CS[C@H](O)/C=C/C(=O)Cl conformer 3, 1.24 kcal/mol
C 1.5904 2.4322 1.1346
S 0.1504 1.8491 0.2207
C 0.3969 0.0656 0.4450
O 1.5525 -0.4078 -0.1954
C -0.8667 -0.6129 0.0147
C -0.8986 -1.5652 -0.9181
C -2.1127 -2.2564 -1.3744
O -2.1357 -3.1008 -2.2112
Cl -3.6326 -1.7542 -0.5829
H 1.6117 3.5136 1.0279
H 2.5004 2.0091 0.7194
H 1.5016 2.1784 2.1882
H 0.5495 -0.1148 1.5110
H 1.5648 -0.0339 -1.0822
H -1.7761 -0.2908 0.5043
H 0.0043 -1.9109 -1.4017

16
CS[C@H](O)/C=C/C(=O)Cl conformer 4, 1.55 kcal/mol
C -2.5940 -1.6432 0.6643
S -1.8810 -0.1944 -0.1373
C -0.1270 -0.5927 0.1069
O 0.2498 -0.5798 1.4588
C 0.6630 0.3385 -0.7574
C 1.6215 1.1427 -0.2929
C 2.3358 2.0267 -1.2319
O 2.1784 2.1097 -2.4064
Cl 3.5479 3.0423 -0.4074
H -2.2192 -1.7365 1.6794
H -3.6698 -1.4918 0.6880
H -2.3709 -2.5426 0.0953
H 0.0296 -1.6169 -0.2379
H -0.0993 0.2288 1.8469
H 0.4261 0.3458 -1.8146
H 1.9092 1.1633 0.7462